Enthalpies of isomers (calculated, gas phase, 298.15 K):

C4H9NO2S (±0.4 kcal/mol)

isomer: enthalpy above the lowest of these (kcal/mol)
CCOC(=O)NCS: 0.0
NS(=O)(=O)C1CCC1: 29.9
C[S@](=O)[C@H](O)/C=C\N: 39.0

C6H8N2O2 (±0.2 kcal/mol)

N[C@@H]1C=C[C@H]([N+](=O)[O-])C=C1: 0.0
N[C@@H]1C=C[C@@H]([N+](=O)[O-])C=C1: 0.2

C5H11O5P (±0.5 kcal/mol)

CC(C)CC(=O)OP(=O)(O)O: 0.0
CC(=O)C[C@H](C)OP(=O)(O)O: 7.1
CC(=O)CCCOP(=O)(O)O: 11.0
CCCC(=O)COP(=O)(O)O: 13.7
CO[P@](=O)(O)OCCC(C)=O: 23.4
CO[P@](C)(=O)OCCC(=O)O: 31.1
COP(=O)(CCC(=O)O)OC: 35.7
COP(=O)(OC)OCC(C)=O: 41.4
COP(=O)(COC(C)=O)OC: 49.1
COP(=O)(OC)O/C=C\CO: 55.8
COP(OC)OCCC(=O)O: 68.3
COP(OC)OCOC(C)=O: 74.5

C14H18N2O (±0.3 kcal/mol)

O=C(Nc1ccccc1)[C@H]1C[C@H]2CCN[C@H]2C1: 0.0
O=C(Nc1ccccc1)[C@H]1C[C@@H]2CCN[C@@H]2C1: 0.5
O=C(Nc1ccccc1)[C@H]1C[C@H]2CCN[C@@H]2C1: 12.1
O=C(Nc1ccccc1)[C@H]1C[C@@H]2CCN[C@H]2C1: 12.3

C16H24N2OS2 (±0.9 kcal/mol)

N#C[C@]1(CCC[C@H]2C[C@@H]3CC[C@@H]3[C@@H](C(N)=O)S2)CCCS1: 0.0
C[C@H](CS[C@]12CCCN[C@H]1CSCC2)Oc1cccnc1: 8.3
ON[C@H]1CCCC[C@H]2CSC[C@@H]2[C@H]1CSc1ccccn1: 36.9

C14H10N4O3 (±0.3 kcal/mol)

O=C(Nc1cocc1/C=N/O)c1cc2ncccc2cn1: 0.0
O=C(Nc1cocc1/C=N\O)c1cc2ncccc2cn1: 2.9

C7H12O5S (±0.6 kcal/mol)

CS(=O)(=O)[C@H](CC=O)CCC(=O)O: 0.0
CC(=O)O[C@H](CS(C)(=O)=O)C(C)=O: 1.5
CC(=O)OC(C[S@](C)=O)OC(C)=O: 3.9
CC(=O)O[C@H]1CO[C@H](S(C)(=O)=O)C1: 8.8
COC(=O)C/C=C\COS(C)(=O)=O: 17.3
CC(=O)CCOC(=O)OC[S@](C)=O: 18.3
CS(=O)(=O)[C@H](O)C(=O)OCC1CC1: 30.3
COC[C@H](O)/C=C/C(=O)S(C)(=O)=O: 45.1

C7H13NO3 (±0.5 kcal/mol)

CC(=O)N[C@H]1CCC[C@H](O)O1: 0.0
NC[C@H]1CCC[C@@H](C(=O)O)O1: 5.7
C=C(C)N[C@H](CCO)C(=O)O: 15.5
C=C(C)[C@H](NCCO)C(=O)O: 23.5
O=C(O)[C@H](NCCO)C1CC1: 31.5
CO[C@H](NC1CCC1)C(=O)O: 36.1